Conformers, computed (isolated molecules, atoms numbered as in the SMILES, hydrogens last, ±0.004 eV):

N[C@@]1(B(O)O)CCCNC1:

conformer: shape | ΔE (eV)
- 1: H11-N1-C2-B3 156°; N1-C2-B3-O4 168°; C2-B3-O4-H13 178°; C2-B3-O5-H14 2°; N1 on C2 axial; B3 on C2 equatorial; hydrogen bond O5-H···N1 2.10 Å | 0.000
- 2: H11-N1-C2-B3 -165°; N1-C2-B3-O4 21°; C2-B3-O4-H13 -3°; C2-B3-O5-H14 180°; N1 on C2 equatorial; B3 on C2 axial; hydrogen bond O4-H···N1 2.13 Å | 0.056
- 3: H11-N1-C2-B3 -160°; N1-C2-B3-O4 -167°; C2-B3-O4-H13 -177°; C2-B3-O5-H14 -1°; N1 on C2 axial; B3 on C2 equatorial; hydrogen bond O5-H···N1 2.14 Å | 0.110
- 4: H11-N1-C2-B3 -67°; N1-C2-B3-O4 5°; C2-B3-O4-H13 0°; C2-B3-O5-H14 1°; N1 on C2 axial; B3 on C2 equatorial | 0.369
- 5: H11-N1-C2-B3 -175°; N1-C2-B3-O4 106°; C2-B3-O4-H13 -174°; C2-B3-O5-H14 175°; N1 on C2 equatorial; B3 on C2 axial | 0.371

N[C@@]1(B(O)O)CO[C@@H](C(F)F)C1:

- 1: H13-N1-C2-B3 -80°; N1-C2-B3-O4 -15°; C2-B3-O4-H15 0°; C2-B3-O5-H16 177°; O7-C8-C9-F10 -172°; hydrogen bond O4-H···N1 2.14 Å | 0.000
- 2: H13-N1-C2-B3 -52°; N1-C2-B3-O4 30°; C2-B3-O4-H15 179°; C2-B3-O5-H16 -176°; O7-C8-C9-F10 -173° | 0.299
- 3: H13-N1-C2-B3 -66°; N1-C2-B3-O4 174°; C2-B3-O4-H15 178°; C2-B3-O5-H16 -179°; O7-C8-C9-F10 -65° | 0.326
- 4: H13-N1-C2-B3 175°; N1-C2-B3-O4 153°; C2-B3-O4-H15 176°; C2-B3-O5-H16 -178°; O7-C8-C9-F10 -65° | 0.350
- 5: H13-N1-C2-B3 162°; N1-C2-B3-O4 -19°; C2-B3-O4-H15 -178°; C2-B3-O5-H16 178°; O7-C8-C9-F10 -175° | 0.376

N[C@@]1(B(O)O)CO[C@H](C(F)F)C1:

- 1: H13-N1-C2-B3 54°; N1-C2-B3-O4 150°; C2-B3-O4-H15 176°; C2-B3-O5-H16 -178°; O7-C8-C9-F10 176° | 0.000
- 2: H13-N1-C2-B3 70°; N1-C2-B3-O4 168°; C2-B3-O4-H15 2°; C2-B3-O5-H16 0°; O7-C8-C9-F10 177°; hydrogen bond O4-H···O7 2.22 Å | 0.015
- 3: H13-N1-C2-B3 -159°; N1-C2-B3-O4 21°; C2-B3-O4-H15 179°; C2-B3-O5-H16 -177°; O7-C8-C9-F10 66° | 0.016
- 4: H13-N1-C2-B3 53°; N1-C2-B3-O4 155°; C2-B3-O4-H15 176°; C2-B3-O5-H16 -178°; O7-C8-C9-F10 -177° | 0.032
- 5: H13-N1-C2-B3 -56°; N1-C2-B3-O4 70°; C2-B3-O4-H15 -177°; C2-B3-O5-H16 177°; O7-C8-C9-F10 -175° | 0.094

N[C@@]1(Br)CNCC[C@]1(Cl)OC(F)(F)F:

- 1: H15-N1-C2-Br3 62°; C7-C8-O10-C11 48°; C8-O10-C11-F12 -81°; N1 on C2 axial; Br3 on C2 equatorial; Cl9 on C8 equatorial; O10 on C8 axial | 0.000
- 2: H15-N1-C2-Br3 -174°; C7-C8-O10-C11 36°; C8-O10-C11-F12 49°; N1 on C2 equatorial; Br3 on C2 axial; Cl9 on C8 axial; O10 on C8 equatorial | 0.071
- 3: H15-N1-C2-Br3 64°; C7-C8-O10-C11 35°; C8-O10-C11-F12 49°; N1 on C2 equatorial; Br3 on C2 axial; Cl9 on C8 axial; O10 on C8 equatorial | 0.103
- 4: H15-N1-C2-Br3 53°; C7-C8-O10-C11 49°; C8-O10-C11-F12 -82°; N1 on C2 axial; Br3 on C2 equatorial; Cl9 on C8 equatorial; O10 on C8 axial | 0.117
- 5: H15-N1-C2-Br3 54°; C7-C8-O10-C11 -179°; C8-O10-C11-F12 76°; N1 on C2 equatorial; Br3 on C2 axial; Cl9 on C8 axial; O10 on C8 equatorial | 0.150

N[C@@]1(Br)N[C@@](Cl)(Sc2cnc(CNC=O)s2)N[C@H]1[N+](=O)[O-]:

- 1: H22-N1-C2-Br3 -162°; N4-C5-S7-C8 42°; C5-S7-C8-C9 -109°; N10-C11-C12-N13 141°; C11-C12-N13-C14 -60°; hydrogen bond N1-H···O15 2.07 Å | 0.000
- 2: H22-N1-C2-Br3 -41°; N4-C5-S7-C8 62°; C5-S7-C8-C9 -89°; N10-C11-C12-N13 -12°; C11-C12-N13-C14 -168° | 0.008
- 3: H22-N1-C2-Br3 56°; N4-C5-S7-C8 -177°; C5-S7-C8-C9 107°; N10-C11-C12-N13 5°; C11-C12-N13-C14 178° | 0.096
- 4: H22-N1-C2-Br3 -71°; N4-C5-S7-C8 -62°; C5-S7-C8-C9 94°; N10-C11-C12-N13 8°; C11-C12-N13-C14 178° | 0.132
- 5: H22-N1-C2-Br3 -57°; N4-C5-S7-C8 -75°; C5-S7-C8-C9 -105°; N10-C11-C12-N13 104°; C11-C12-N13-C14 82° | 0.141

N[C@@]1(Br)N[C@](Cl)(Sc2cnc(CNC=O)s2)N[C@@H]1[N+](=O)[O-]:

- 1: H22-N1-C2-Br3 -57°; N4-C5-S7-C8 -52°; C5-S7-C8-C9 -88°; N10-C11-C12-N13 92°; C11-C12-N13-C14 80° | 0.000
- 2: H22-N1-C2-Br3 -67°; N4-C5-S7-C8 -58°; C5-S7-C8-C9 -80°; N10-C11-C12-N13 -110°; C11-C12-N13-C14 -81° | 0.023
- 3: H22-N1-C2-Br3 -57°; N4-C5-S7-C8 -59°; C5-S7-C8-C9 92°; N10-C11-C12-N13 -107°; C11-C12-N13-C14 -80° | 0.074
- 4: H22-N1-C2-Br3 -55°; N4-C5-S7-C8 -55°; C5-S7-C8-C9 92°; N10-C11-C12-N13 6°; C11-C12-N13-C14 174° | 0.123
- 5: H22-N1-C2-Br3 -65°; N4-C5-S7-C8 -60°; C5-S7-C8-C9 -79°; N10-C11-C12-N13 96°; C11-C12-N13-C14 95° | 0.145